Calculated bond strengths (gas phase, 298.15 K, some bonds left out, machine-learned potential, ±3 kJ/mol)

CC(C)(C)c1ncc(C=NO)c2cc(O)ccc12

bond: radicals formed, bond dissociation enthalpy (kJ/mol)
C-C: methyl radical ([CH3]) + C[C](C)c1ncc(C=NO)c2cc(O)ccc12, 305
C-C: tert-butyl radical (C[C](C)C) + ON=Cc1cn[c]c2ccc(O)cc12, 376
C-C: CC(C)(C)c1nc[c]c2cc(O)ccc12 + [CH]=NO, 470
N-O: CC(C)(C)c1ncc(C=[N])c2cc(O)ccc12 + hydroxyl radical ([OH]), 255
C-O: CC(C)(C)c1ncc(C=NO)c2c[c]ccc12 + hydroxyl radical ([OH]), 473
C-H: [CH2]C(C)(C)c1ncc(C=NO)c2cc(O)ccc12 + hydrogen atom ([H]), 416
C-H: CC(C)(C)c1n[c]c(C=NO)c2cc(O)ccc12 + hydrogen atom ([H]), 449
C-H: CC(C)(C)c1ncc([C]=NO)c2cc(O)ccc12 + hydrogen atom ([H]), 430
O-H: CC(C)(C)c1ncc(C=N[O])c2cc(O)ccc12 + hydrogen atom ([H]), 356
C-H: CC(C)(C)c1ncc(C=NO)c2[c]c(O)ccc12 + hydrogen atom ([H]), 472
O-H: CC(C)(C)c1ncc(C=NO)c2cc([O])ccc12 + hydrogen atom ([H]), 373
C-H: CC(C)(C)c1ncc(C=NO)c2cc(O)[c]cc12 + hydrogen atom ([H]), 477
C-H: CC(C)(C)c1ncc(C=NO)c2cc(O)c[c]c12 + hydrogen atom ([H]), 455

CC(C)(C)c1ncc(F)c(Cl)n1

C-C: methyl radical ([CH3]) + C[C](C)c1ncc(F)c(Cl)n1, 315
C-C: tert-butyl radical (C[C](C)C) + Fc1cn[c]nc1Cl, 421
C-F: CC(C)(C)c1nc[c]c(Cl)n1 + fluorine atom ([F]), 520
C-Cl: CC(C)(C)c1n[c]c(F)cn1 + chlorine atom ([Cl]), 379
C-H: CC(C)(C)c1n[c]c(F)c(Cl)n1 + hydrogen atom ([H]), 450